Acidities, calculated (gas phase, 298.15 K, ±0.5 kcal/mol)

**O=CC1(SC2CCCCC2[N+](=O)[O-])CC1**

| ion formed | atom | deprotonation enthalpy (kcal/mol) |
| --- | --- | --- |
| O=CC1(SC2CCCC[C-]2[N+](=O)[O-])CC1 | C | 345.4 |

**FC(F)(F)c1coc(S)n1**

| ion formed | atom | deprotonation enthalpy (kcal/mol) |
| --- | --- | --- |
| FC(F)(F)c1coc([S-])n1 | S | 321.3 |

**O=C1CC(C2CC2)CCN1[N+](=O)[O-]**

| ion formed | atom | deprotonation enthalpy (kcal/mol) |
| --- | --- | --- |
| O=C1[CH-]C(C2CC2)CCN1[N+](=O)[O-] | C | 354.3 |

**Cc1ccc(C(C)C)[nH]1**

| ion formed | atom | deprotonation enthalpy (kcal/mol) |
| --- | --- | --- |
| Cc1ccc(C(C)C)[n-]1 | N | 357.1 |

**NC(=O)CC(=O)NCO**

| ion formed | atom | deprotonation enthalpy (kcal/mol) |
| --- | --- | --- |
| NC(=O)[CH-]C(=O)NCO | C | 342.7 |
| NC(=O)CC(=O)[N-]CO | N | 343.0 |
| [NH-]C(=O)CC(=O)NCO | N | 344.1 |
| NC(=O)CC(=O)NC[O-] | O | 355.5 |

**CC(=O)CC1CSCS1**

| ion formed | atom | deprotonation enthalpy (kcal/mol) |
| --- | --- | --- |
| CC(=O)[CH-]C1CSCS1 | C | 354.7 |
| [CH2-]C(=O)CC1CSCS1 | C | 359.1 |